**Calculated conformers (isolated molecules, atoms numbered as in the SMILES, hydrogens last, ±0.4 kJ/mol)**

**O=C(CC(F)F)O/N=C\c1cccs1**

conformer	shape	energy above the lowest (kJ/mol)
1	O1-C2-C3-C4 8°; C2-C3-C4-F5 74°; O1-C2-O7-N8 177°; C2-O7-N8-C9 179°; N8-C9-C10-C11 -180°	0.00
2	O1-C2-C3-C4 -34°; C2-C3-C4-F5 173°; O1-C2-O7-N8 -4°; C2-O7-N8-C9 172°; N8-C9-C10-C11 -180°	1.00
3	O1-C2-C3-C4 -26°; C2-C3-C4-F5 171°; O1-C2-O7-N8 -4°; C2-O7-N8-C9 175°; N8-C9-C10-C11 180°	1.03
4	O1-C2-C3-C4 -38°; C2-C3-C4-F5 172°; O1-C2-O7-N8 -6°; C2-O7-N8-C9 167°; N8-C9-C10-C11 -179°	1.15
5	O1-C2-C3-C4 -9°; C2-C3-C4-F5 -74°; O1-C2-O7-N8 -177°; C2-O7-N8-C9 -178°; N8-C9-C10-C11 0°	4.41

**C=Cc1c([C@H]([P@](C)C/C=N/O)[C@]2(F)O[C@H]2C=O)cnn1C(F)(F)F**

conformer	shape	energy above the lowest (kJ/mol)
1	C1-C2-C3-C4 -44°; C3-C4-C5-P6 -99°; C4-C5-P6-C7 72°; C5-P6-C8-C9 -80°; P6-C8-C9-N10 18°; hydrogen bond O11-H···O17 1.98 Å	0.00
2	C1-C2-C3-C4 35°; C3-C4-C5-P6 -103°; C4-C5-P6-C7 29°; C5-P6-C8-C9 -93°; P6-C8-C9-N10 16°; hydrogen bond O11-H···O17 2.13 Å	8.05
3	C1-C2-C3-C4 -46°; C3-C4-C5-P6 -102°; C4-C5-P6-C7 52°; C5-P6-C8-C9 -178°; P6-C8-C9-N10 -107°	8.58
4	C1-C2-C3-C4 34°; C3-C4-C5-P6 -103°; C4-C5-P6-C7 27°; C5-P6-C8-C9 177°; P6-C8-C9-N10 -110°	9.87

**C=Cc1c([C@H]([P@](C)C/C=N/O)[C@]2(F)O[C@@H]2C=O)cnn1C(F)(F)F**

conformer	shape	energy above the lowest (kJ/mol)
1	C1-C2-C3-C4 -37°; C3-C4-C5-P6 -134°; C4-C5-P6-C7 164°; C5-P6-C8-C9 54°; P6-C8-C9-N10 -111°	0.00
2	C1-C2-C3-C4 -41°; C3-C4-C5-P6 -119°; C4-C5-P6-C7 156°; C5-P6-C8-C9 173°; P6-C8-C9-N10 -108°	4.92
3	C1-C2-C3-C4 -40°; C3-C4-C5-P6 -129°; C4-C5-P6-C7 162°; C5-P6-C8-C9 177°; P6-C8-C9-N10 -4°	8.90
4	C1-C2-C3-C4 -36°; C3-C4-C5-P6 -137°; C4-C5-P6-C7 -179°; C5-P6-C8-C9 -54°; P6-C8-C9-N10 -90°	10.72
5	C1-C2-C3-C4 -47°; C3-C4-C5-P6 -104°; C4-C5-P6-C7 157°; C5-P6-C8-C9 -89°; P6-C8-C9-N10 3°	11.67